Conformers, computed (gas phase, atoms numbered as in the SMILES, hydrogens last, from a machine-learned potential, ±0.4 kJ/mol)

C[C@@H](CC=O)c1ccncc1/C=C\CNc1ccccc1

| conformer | shape | relative energy (kJ/mol) |
| --- | --- | --- |
| 1 | C1-C2-C3-C4 -77°; C2-C3-C4-O5 -3°; C1-C2-C6-C7 104°; C10-C11-C12-C13 49°; C12-C13-C14-N15 33° | 0.0 |
| 2 | C1-C2-C3-C4 64°; C2-C3-C4-O5 -2°; C1-C2-C6-C7 -22°; C10-C11-C12-C13 -53°; C12-C13-C14-N15 116° | 13.9 |
| 3 | C1-C2-C3-C4 -68°; C2-C3-C4-O5 122°; C1-C2-C6-C7 -85°; C10-C11-C12-C13 -50°; C12-C13-C14-N15 -133° | 14.1 |
| 4 | C1-C2-C3-C4 -77°; C2-C3-C4-O5 -2°; C1-C2-C6-C7 105°; C10-C11-C12-C13 -68°; C12-C13-C14-N15 -127° | 15.7 |
| 5 | C1-C2-C3-C4 -76°; C2-C3-C4-O5 -3°; C1-C2-C6-C7 114°; C10-C11-C12-C13 -60°; C12-C13-C14-N15 118° | 16.5 |

Cc1ccc([C@@H]2NC(=O)[C@@H]2CN)cc1

| conformer | shape | relative energy (kJ/mol) |
| --- | --- | --- |
| 1 | C4-C5-C6-N7 25°; C8-C10-C11-N12 -175°; C10-C11-N12-H25 73° | 0.0 |
| 2 | C4-C5-C6-N7 -158°; C8-C10-C11-N12 -175°; C10-C11-N12-H25 -169° | 0.1 |
| 3 | C4-C5-C6-N7 19°; C8-C10-C11-N12 75°; C10-C11-N12-H25 -58° | 1.4 |
| 4 | C4-C5-C6-N7 20°; C8-C10-C11-N12 70°; C10-C11-N12-H25 64° | 2.2 |

Cc1ccc([C@@H]2NC(=O)[C@H]2CN)cc1

| conformer | shape | relative energy (kJ/mol) |
| --- | --- | --- |
| 1 | C4-C5-C6-N7 33°; C8-C10-C11-N12 45°; C10-C11-N12-H25 170° | 0.0 |
| 2 | C4-C5-C6-N7 -142°; C8-C10-C11-N12 -73°; C10-C11-N12-H25 59° | 4.8 |
| 3 | C4-C5-C6-N7 10°; C8-C10-C11-N12 166°; C10-C11-N12-H25 65° | 5.5 |
| 4 | C4-C5-C6-N7 33°; C8-C10-C11-N12 43°; C10-C11-N12-H25 -59° | 6.0 |